Computed positions (pm), relaxed molecules. Atoms in the order of the SMILES, hydrogens last

atom x y z
C1 -9.3 -336.7 -380.4
C2 -36.2 -232.5 -326.2
C3 -66.6 -106.9 -258.2
C4 21.1 -87.2 -135.2
C5 -9.8 41.3 -63.5
O6 -88.5 123.9 -103.1
N7 67.8 59.8 53.9
C8 3.9 98.2 156.9
C9 73.8 128.2 282.8
C10 21.4 234.9 369.0
O11 -1.2 98.4 401.0
H12 13.6 -428.2 -429.1
H13 -171.6 -105.4 -229.1
H14 -52.7 -23.4 -326.7
H15 126.9 -85.8 -162.1
H16 9.7 -169.7 -64.7
H17 -104.6 111.2 157.0
H18 179.0 103.3 286.5
H19 90.3 287.1 434.0
H20 -66.5 289.8 337.5

Bonds of each atom but hydrogen, with their lengths:
C1: C2 120.5, H12 106.2
C2: C1 120.5, C3 146.0
C3: C2 146.0, C4 152.3, H13 109.0, H14 108.9
C4: C3 152.3, C5 150.4, H15 109.2, H16 109.1
C5: C4 150.4, O6 120.8, N7 141.9
O6: C5 120.8
N7: C5 141.9, C8 127.1
C8: N7 127.1, C9 147.1, H17 109.3
C9: C8 147.1, C10 146.8, O11 143.1, H18 108.2
C10: C9 146.8, O11 142.0, H19 108.2, H20 108.3
O11: C9 143.1, C10 142.0

Double bonds: C5=O6, N7=C8
Triple bond: C1#C2

SMILES: C#CCCC(=O)/N=C/[C@H]1CO1


atom x y z
C1 -93.6 180.1 320.6
C2 -2.7 108.7 254.8
C3 -9.6 78.6 108.7
O4 -8.0 -62.1 88.5
C5 -13.8 -102.2 -41.4
C6 -21.7 -23.0 -148.6
N7 -27.7 -74.2 -278.9
C8 -33.4 8.3 -387.8
C9 -34.0 -61.7 -521.3
O10 -35.5 129.4 -377.2
S11 149.0 68.7 342.5
C12 114.0 -105.5 369.9
O13 140.4 133.0 475.6
H14 -184.1 213.4 271.6
H15 -76.3 206.9 424.0
H16 -101.4 121.0 67.0
H17 75.9 123.0 56.6
H18 -11.6 -210.0 -48.7
H19 -24.2 84.7 -145.4
H20 -26.2 -173.5 -293.2
H21 -102.2 -9.3 -587.5
H22 66.0 -55.5 -564.1
H23 -62.8 -166.3 -514.3
H24 102.6 -155.7 274.3
H25 198.6 -144.9 425.6
H26 22.8 -111.9 429.0

Bonds of each atom but hydrogen, with their lengths:
C1: C2 133.0, H14 108.2, H15 108.2
C2: C1 133.0, C3 149.3, S11 179.7
C3: C2 149.3, O4 142.2, H16 109.4, H17 109.5
O4: C3 142.2, C5 136.1
C5: O4 136.1, C6 133.5, H18 108.1
C6: C5 133.5, N7 140.1, H19 107.8
N7: C6 140.1, C8 136.7, H20 100.3
C8: N7 136.7, C9 150.7, O10 121.6
C9: C8 150.7, H21 108.5, H22 109.0, H23 108.7
O10: C8 121.6
S11: C2 179.7, C12 179.8, O13 148.1
C12: S11 179.8, H24 108.6, H25 108.7, H26 108.9
O13: S11 148.1

Double bonds: C1=C2, C5=C6, C8=O10, S11=O13

SMILES: C=C(CO/C=C/NC(C)=O)[S@](C)=O


atom x y z
C1 246.8 -144.9 158.5
C2 145.9 -75.4 103.5
C3 130.0 71.1 130.6
C4 50.4 -151.3 22.3
C5 -50.8 -113.0 -57.5
C6 -88.2 23.4 -100.3
O7 -14.3 117.0 -118.7
O8 -220.7 29.2 -123.7
C9 -266.3 155.9 -172.0
H10 320.6 -96.6 221.0
H11 257.9 -251.1 141.3
H12 197.8 101.3 210.3
H13 28.0 94.0 161.5
H14 150.0 130.3 41.8
H15 62.1 -258.7 32.4
H16 -113.9 -190.3 -99.1
H17 -373.3 145.1 -185.6
H18 -217.7 180.0 -266.3
H19 -244.4 234.1 -99.9

Bonds of each atom but hydrogen, with their lengths:
C1: C2 134.3, H10 108.1, H11 108.2
C2: C1 134.3, C3 149.8, C4 146.5
C3: C2 149.8, H12 108.9, H13 109.0, H14 108.6
C4: C2 146.5, C5 134.4, H15 108.5
C5: C4 134.4, C6 147.8, H16 108.1
C6: C5 147.8, O7 120.7, O8 134.7
O7: C6 120.7
O8: C6 134.7, C9 143.1
C9: O8 143.1, H17 108.4, H18 108.8, H19 108.6

Double bonds: C1=C2, C4=C5, C6=O7

SMILES: C=C(C)/C=C\C(=O)OC


atom x y z
O1 189.0 9.0 111.1
C2 81.8 -44.5 101.2
O3 51.4 -162.0 158.2
C4 -32.2 9.6 17.6
C5 -30.0 -56.3 -120.8
O6 -139.2 -13.6 -197.9
N7 -20.8 153.3 -5.2
Br8 -68.8 248.9 151.1
H9 130.3 -191.5 205.5
H10 -127.6 -12.2 65.0
H11 -37.8 -164.3 -109.9
H12 65.5 -33.1 -169.4
H13 -140.2 82.6 -193.0
H14 78.6 174.2 -13.4

Bonds of each atom but hydrogen, with their lengths:
O1: C2 120.2
C2: O1 120.2, O3 134.1, C4 151.4
O3: C2 134.1, H9 96.6
C4: C2 151.4, C5 153.3, N7 145.9, H10 108.7
C5: C4 153.3, O6 140.3, H11 108.8, H12 109.6
O6: C5 140.3, H13 96.3
N7: C4 145.9, Br8 189.4, H14 101.9
Br8: N7 189.4

Double bond: O1=C2

SMILES: O=C(O)[C@H](CO)NBr


atom x y z
C1 213.4 93.5 -388.3
C2 259.8 11.0 -271.1
O3 373.3 -30.8 -260.8
N4 164.0 -13.2 -175.9
C5 194.9 -79.8 -56.3
O6 187.0 -3.1 66.5
C7 89.3 -102.3 40.6
O8 -36.2 -58.3 3.7
C9 -121.4 -25.8 107.3
C10 -256.8 -21.8 76.2
C11 -348.3 11.3 175.1
C12 -305.0 39.9 304.4
C13 -169.4 35.7 333.7
C14 -76.1 3.4 235.3
H15 262.6 57.2 -478.0
H16 244.5 196.7 -372.0
H17 105.5 91.0 -401.3
H18 72.7 28.1 -183.9
H19 281.2 -143.8 -64.2
H20 88.1 -185.9 109.7
H21 -288.3 -45.2 -24.4
H22 -453.6 14.3 151.2
H23 -376.5 65.4 381.2
H24 -134.7 58.7 433.4
H25 29.5 3.7 257.9

Bonds of each atom but hydrogen, with their lengths:
C1: C2 150.6, H15 108.6, H16 109.0, H17 108.7
C2: C1 150.6, O3 121.4, N4 137.2
O3: C2 121.4
N4: C2 137.2, C5 140.3, H18 100.5
C5: N4 140.3, O6 145.0, C7 145.1, H19 107.7
O6: C5 145.0, C7 141.6
C7: C5 145.1, O6 141.6, O8 138.0, H20 108.5
O8: C7 138.0, C9 138.0
C9: O8 138.0, C10 139.0, C14 138.9
C10: C9 139.0, C11 138.7, H21 108.0
C11: C10 138.7, C12 139.3, H22 108.0
C12: C11 139.3, C13 138.8, H23 108.0
C13: C12 138.8, C14 139.4, H24 108.0
C14: C9 138.9, C13 139.4, H25 108.0

Double bond: C2=O3
Aromatic bonds: C9:C10, C9:C14, C10:C11, C11:C12, C12:C13, C13:C14

SMILES: CC(=O)N[C@H]1O[C@H]1Oc1ccccc1


atom x y z
C1 -285.9 -333.3 -150.0
O2 -289.7 -245.7 -39.0
C3 -209.5 -136.1 -44.5
C4 -127.8 -103.6 -152.2
C5 -50.0 12.2 -146.4
C6 -52.5 95.9 -35.8
C7 33.5 219.6 -28.4
C8 137.3 204.8 80.9
O9 122.7 268.0 186.4
C10 245.6 113.4 54.0
C11 345.8 85.0 141.1
O12 440.8 -2.2 102.1
S13 363.9 151.4 300.1
C14 -135.0 61.2 71.8
C15 -212.8 -53.0 67.8
H16 -355.9 -413.1 -127.5
H17 -316.9 -282.5 -241.4
H18 -185.9 -375.0 -163.7
H19 -123.4 -166.0 -240.0
H20 13.0 37.1 -230.8
H21 -26.3 307.5 -4.7
H22 83.4 235.5 -124.0
H23 247.1 62.4 -41.2
H24 505.3 -13.3 172.7
H25 248.1 225.4 282.6
H26 -137.6 124.7 159.4
H27 -276.8 -80.1 150.5

Bonds of each atom but hydrogen, with their lengths:
C1: O2 141.5, H16 108.5, H17 109.1, H18 109.2
O2: C1 141.5, C3 135.9
C3: O2 135.9, C4 139.0, C15 139.7
C4: C3 139.0, C5 139.6, H19 107.8
C5: C4 139.6, C6 138.7, H20 108.2
C6: C5 138.7, C7 150.8, C14 140.0
C7: C6 150.8, C8 151.5, H21 108.9, H22 109.0
C8: C7 151.5, O9 123.8, C10 144.2
O9: C8 123.8
C10: C8 144.2, C11 135.8, H23 108.0
C11: C10 135.8, O12 134.7, S13 173.3
O12: C11 134.7, H24 96.3
S13: C11 173.3, H25 138.5
C14: C6 140.0, C15 138.2, H26 108.2
C15: C3 139.7, C14 138.2, H27 108.0

Double bonds: C8=O9, C10=C11
Aromatic bonds: C3:C4, C3:C15, C4:C5, C5:C6, C6:C14, C14:C15

SMILES: COc1ccc(CC(=O)/C=C(/O)S)cc1